Bonds broken and formed, computed (isolated molecules, 298.15 K, bond dissociation enthalpies in kcal/mol, ±0.6 kcal/mol):

CC(C)(C)c1cccc(F)c1 + chloromethane (CCl) -> ethane (CC) + CC(C)(Cl)c1cccc(F)c1; broken C-C in CC(C)(C)c1cccc(F)c1 75.9, C-Cl in chloromethane (CCl) 83.6; formed C-C in ethane (CC) 90.0, C-Cl in CC(C)(Cl)c1cccc(F)c1 72.4; ΔH 159.5 - 162.4 = -2.9 kcal/mol

CC(C)(C)c1cccc(N)c1 + hydrogen bromide (Br) -> Nc1cccc(Br)c1 + isobutane (CC(C)C); broken C-C in CC(C)(C)c1cccc(N)c1 97.9, Br-H in hydrogen bromide (Br) 87.2; formed C-Br in Nc1cccc(Br)c1 82.2, C-H in isobutane (CC(C)C) 96.8; ΔH 185.1 - 179.0 = 6.1 kcal/mol

CC(C)c1cccc(CCO)c1 + chloromethane (CCl) -> methane (C) + CC(C)c1cc(Cl)cc(CCO)c1; broken H-C in CC(C)c1cccc(CCO)c1 112.4, C-Cl in chloromethane (CCl) 83.6; formed H-C in methane (C) 104.7, C-Cl in CC(C)c1cc(Cl)cc(CCO)c1 96.9; ΔH 196.0 - 201.6 = -5.6 kcal/mol

CC(C)c1cccc(S)c1 + hydrogen chloride (Cl) -> Sc1cccc(Cl)c1 + propane (CCC); broken C-C in CC(C)c1cccc(S)c1 100.8, Cl-H in hydrogen chloride (Cl) 103.0; formed C-Cl in Sc1cccc(Cl)c1 96.6, C-H in propane (CCC) 98.4; ΔH 203.8 - 195.0 = 8.8 kcal/mol